**Reaction enthalpies from bond strengths, calculated (gas phase, 298.15 K, bond dissociation enthalpies in kJ/mol, ±2 kJ/mol)**

C=CC(OC(C)=O)C(=O)OC + methane, C → C=CC(OC(C)=O)C(C)=O + methanol, CO; broken C-O in C=CC(OC(C)=O)C(=O)OC 419.8, C-H in methane, C 438.0; formed C-C in C=CC(OC(C)=O)C(C)=O 360.0, O-H in methanol, CO 438.1; ΔH 857.8 - 798.1 = 59.7 kJ/mol

OCCCC(F)CC(F)(F)F + chlorine, ClCl → hydrogen chloride, Cl + OC(Cl)CCC(F)CC(F)(F)F; broken H-C in OCCCC(F)CC(F)(F)F 398.0, Cl-Cl in chlorine, ClCl 242.0; formed H-Cl in hydrogen chloride, Cl 431.1, C-Cl in OC(Cl)CCC(F)CC(F)(F)F 352.3; ΔH 640.0 - 783.4 = -143.4 kJ/mol

COC(=O)c1cccc(CCCl)c1 + hydrogen bromide, Br → ClCBr + COC(=O)c1cccc(C)c1; broken C-C in COC(=O)c1cccc(CCCl)c1 321.7, Br-H in hydrogen bromide, Br 364.7; formed C-Br in ClCBr 270.5, C-H in COC(=O)c1cccc(C)c1 376.3; ΔH 686.4 - 646.8 = 39.6 kJ/mol

COC(=O)CNCS + water, O → COC(=O)CNO + methanethiol, CS; broken N-C in COC(=O)CNCS 325.6, O-H in water, O 496.4; formed N-O in COC(=O)CNO 262.5, C-H in methanethiol, CS 396.7; ΔH 822.0 - 659.2 = 162.8 kJ/mol